**Bond strengths of CSCCBr (computed, gas phase, 298.15 K, ±1.7 kJ/mol)**

bond: radicals formed; bond dissociation enthalpy (kJ/mol)
C-S: [CH3] + [S]CCBr; 308
C-S: C[S] + [CH2]CBr; 296
C-C: [CH2]SC + [CH2]Br; 344
C-Br: [CH2]CSC + [Br]; 294
C-H: [CH2]SCCBr + [H]; 392
C-H: CS[CH]CBr + [H]; 375
C-H: CSC[CH]Br + [H]; 411